Geometry, computed (gas phase, Å, at the energy minimum)

27
C7H15NO3S
H 0.9440 0.3823 1.8358
O -1.5892 0.6325 2.4397
H -0.1182 -1.4790 0.8246
C -1.3320 0.0318 -0.0911
C 2.0857 0.9492 -0.4759
H 3.4327 0.8301 -2.1260
O 2.0013 -0.2503 -0.3321
H -1.6108 -2.0945 -1.7564
H -0.5681 -3.2263 -0.8971
H -2.3809 0.1736 -0.3594
C 1.4065 1.9030 0.4910
C 2.8663 1.5852 -1.5911
H 0.8034 2.6300 -0.0542
H -1.9200 -3.1341 1.2044
H 2.1749 2.0785 -2.2759
O -1.4355 2.4664 0.7579
S -1.0482 1.1773 1.2382
H 0.1210 -1.7574 -1.5912
C -0.7519 -2.1693 -1.0863
H -3.0767 -2.0948 0.3760
N 0.5724 1.2503 1.4741
H -2.3792 -1.5820 1.9172
C -2.1692 -2.0966 0.9834
H 3.5348 2.3524 -1.2015
H -0.7259 0.4009 -0.9201
C -1.0280 -1.4341 0.2212
H 2.1907 2.4749 0.9946

Structure: CC(=O)CNS(=O)(=O)CC(C)C

25
C10H11NO3
H 2.4283 -0.5805 -0.0255
H 1.4733 -0.8338 -4.0914
C -2.7904 0.9035 2.0153
N 1.8135 -0.3674 0.7537
H -3.1421 0.7102 -0.6825
H -2.7580 1.9765 2.2081
H -0.1725 -1.2599 -3.5721
C 0.6357 -0.5375 -3.4690
H 3.9798 -0.7043 2.8270
C -2.1275 0.4930 -0.3785
H 0.2618 0.4310 -3.7989
O 2.2977 -0.7037 -1.8070
O 1.7962 -0.1526 3.0551
C -1.7782 0.5308 0.9716
C -0.4717 0.2420 1.3471
O 3.6568 -0.7113 1.9203
C 1.1176 -0.4685 -2.0404
C 0.1491 -0.1223 -0.9752
C -1.1749 0.1693 -1.3251
C 0.5009 -0.0791 0.3965
H -0.1908 0.2615 2.3870
H -3.7985 0.6545 1.6898
C 2.3466 -0.3835 2.0045
H -1.4631 0.1392 -2.3648
H -2.5896 0.3929 2.9546

Structure: CC(=O)c1ccc(C)cc1NC(=O)O

13
C3H7ClS2
C -1.6024 0.6744 -1.0846
H 2.1576 -1.3389 1.8461
C -0.4198 -0.2592 -1.1830
S -0.4382 -1.4897 0.1509
Cl -1.5342 1.8908 -2.3949
C 1.7621 -0.3283 1.8120
S -0.0452 -0.3695 1.8010
H 0.5182 0.2921 -1.1615
H 2.0496 0.2096 2.7142
H -2.5399 0.1380 -1.1904
H 2.1430 0.1999 0.9424
H -0.4570 -0.8366 -2.1073
H -1.5936 1.2174 -0.1449

Structure: CSSCCCl

20
C5H10N2O3
C -0.7418 -1.0455 -0.5892
H -0.6148 -2.1123 -0.4673
O -1.1962 1.9506 1.3603
H 2.4882 -0.2720 0.5452
H -0.6470 2.4957 0.7893
N -1.1174 -0.8448 1.9010
H 1.5330 1.7188 -2.4840
H -1.2454 -0.7019 -1.4797
O 1.4887 -1.9377 1.1008
H -0.5442 -1.6744 1.9875
C 1.2757 0.7503 -2.0671
O 0.7559 0.9870 -0.7687
N -1.6913 0.9708 0.4255
H -0.8461 -0.1965 2.6303
H -2.6304 0.7935 0.7679
C 0.4156 -0.1857 -0.1078
C 1.5530 -0.8580 0.5537
H 2.1707 0.1241 -2.0276
C -0.9383 -0.2278 0.6318
H 0.5322 0.2657 -2.7020

Structure: CO[C@]1(C=O)C[C@]1(N)NO

39
C13H24N2
H 0.9663 2.6548 -0.6820
H 2.4946 -1.0984 -0.2333
H 1.4581 -1.1907 -1.6593
H 3.3615 0.2271 -2.2002
H -1.0378 -1.7904 -1.4430
C 0.6239 2.0136 -1.4992
H 2.2990 0.2427 2.8023
N 1.7865 1.5796 -2.2659
H -0.4502 0.2500 -1.8495
H -1.5128 -2.8164 -0.1165
C -0.1411 -1.3060 0.4735
H -2.8895 -0.9670 0.8474
H 0.0059 2.6379 -2.1468
C -0.5515 -1.1512 1.9391
H -1.7867 2.3185 -0.7743
H 0.5892 -2.1219 0.4518
H 1.4569 1.1317 -3.1129
C -2.7070 0.3872 -0.8104
C 1.8284 -0.5192 -0.8764
C -2.6444 -1.0167 -0.2158
C 0.6702 -0.9986 2.8389
C -1.3243 -1.7744 -0.3878
H 1.9426 1.4068 0.8999
H -3.4368 -1.6126 -0.6741
H -3.6654 0.8358 -0.5391
H -1.1322 -2.0194 2.2582
H 1.0775 -1.9829 3.0798
H 0.3471 1.3431 1.6190
C 2.6069 0.6261 -1.5222
H -1.2036 -0.2856 2.0568
C 1.1463 0.7240 1.1872
C -1.5687 1.3160 -0.3956
H 3.1501 1.1842 -0.7569
C -0.2214 0.8533 -0.9623
C 0.6260 -0.0460 -0.0415
H 0.3686 -0.5284 3.7823
N 1.7025 -0.2289 2.1394
H -1.5356 1.4089 0.6917
H -2.6992 0.3136 -1.9024

Structure: C1CC[C@H]2CNCC[C@@]23CNCC[C@H]3C1

39
C13H24N2
H 0.2741 2.7796 -2.9460
C 1.0475 1.5250 0.0474
H 1.5625 3.3061 -1.0416
H 1.9914 1.0520 -0.2353
C -0.1757 -0.0785 -1.3374
N 0.4888 2.0433 -2.2878
C 0.2587 -0.7083 1.0719
H -1.7023 1.9088 0.0349
H -1.7664 -1.4591 -0.7394
H -0.6322 0.6298 -3.3100
H -0.6549 2.3821 2.0413
H 1.8505 -2.1098 1.4276
H -1.5475 -0.1695 3.1009
H -0.1388 3.2007 -0.6064
C -0.0555 0.4545 0.1050
C -0.0646 -2.5956 -1.4730
C 0.4998 -0.1795 2.4828
H 1.3697 -3.6825 -0.3180
H 1.3795 0.4676 2.5177
H -1.4994 -1.3527 -2.4614
C -1.3589 1.0789 0.6482
C 1.2988 -1.7163 0.5705
H -0.1037 -3.3197 0.5507
C -0.9847 -1.3700 -1.4975
H -1.5596 1.4399 -2.0475
H -0.6291 -3.4830 -1.7680
C 0.7208 2.6171 -0.9668
H -2.1491 0.3223 0.6235
H 0.6966 -2.4456 -2.2444
H -0.6787 -1.2746 1.1489
H 2.0412 -1.2407 -0.0754
C -0.5684 1.0355 -2.2993
H -0.5826 1.0509 3.9152
H 0.6941 -1.0160 3.1592
C 0.6306 -2.8977 -0.1424
C -0.7503 0.5657 2.9536
N -1.2552 1.5684 2.0207
H 0.8473 -0.3236 -1.6413
H 1.2056 1.9944 1.0189

Structure: C1CC[C@H]2CNCC[C@@]23CNCC[C@@H]3C1